# Calculated electron affinities of radicals (gas phase, 298.15 K, from a machine-learned potential, ±0.02 eV)

radical	anion	electron affinity (eV)
[O]c1nnns1	[O-]c1nnns1	3.848
[O]C(=O)N1CC1F	O=C([O-])N1CC1F	3.895
[NH]c1ccc(C2=CC2F)cc1	[NH-]c1ccc(C2=CC2F)cc1	2.262
O=S1(=O)[CH]CC=C1c1ccccc1	O=S1(=O)[CH-]CC=C1c1ccccc1	1.953
[C]#CC(N)C(=O)OCC(=O)OC	[C-]#CC(N)C(=O)OCC(=O)OC	3.503
C#C[C](N)C(=O)OCC(=O)OC	C#C[C-](N)C(=O)OCC(=O)OC	1.611
C#CC([NH])C(=O)OCC(=O)OC	C#CC([NH-])C(=O)OCC(=O)OC	1.651
C#CC(N)C(=O)O[CH]C(=O)OC	C#CC(N)C(=O)O[CH-]C(=O)OC	1.972
[O]C(=O)c1ccc2ccc(C3CC3)cc2n1	O=C([O-])c1ccc2ccc(C3CC3)cc2n1	3.590